Geometry (computed, gas phase, Å, at the energy minimum)

11
C5H4OS
C 0.263 0.190 1.572
C 1.532 0.203 1.056
H 2.458 0.318 1.594
S 1.553 0.011 -0.639
O -0.346 -0.366 -3.031
H -1.975 -0.303 -1.841
H 0.045 0.298 2.623
C -0.714 0.022 0.563
C -0.878 -0.267 -1.946
C -0.160 -0.089 -0.690
H -1.779 -0.016 0.739
SMILES: 2-formylthiophene, O=Cc1cccs1

21
C10H6FNO2S
H 3.792 -1.309 1.027
C 1.738 -0.740 0.683
S -1.561 1.318 -0.263
C 3.551 -0.120 -0.732
F 4.861 -0.155 -1.016
O -4.254 2.300 -0.203
N -4.218 1.196 0.330
C 1.349 0.609 -1.273
C -0.583 -0.034 0.166
H -0.892 -1.950 1.121
H -3.450 -1.300 1.369
H 0.672 1.133 -1.934
C -2.941 0.546 0.389
H 1.368 -1.230 1.573
C -1.319 -1.013 0.795
C 0.849 -0.050 -0.147
C 3.094 -0.784 0.392
C 2.705 0.580 -1.572
H 3.103 1.080 -2.442
O -5.175 0.607 0.811
C -2.686 -0.683 0.926
SMILES: O=[N+]([O-])c1ccc(-c2ccc(F)cc2)s1

21
C10H7NO2S
O -2.332 0.254 4.225
C 1.736 -0.921 0.048
H 0.155 1.139 -2.130
C 0.724 -0.113 -0.479
C 2.094 0.277 -2.433
C -2.775 0.518 0.708
C -2.251 0.359 1.958
H -1.962 0.428 -1.338
H 3.687 -1.752 -0.239
S -0.570 0.039 1.971
H -3.819 0.716 0.530
C 2.914 -1.123 -0.657
H 4.012 -0.689 -2.451
H 2.232 0.751 -3.394
O -4.173 0.661 3.137
C 0.918 0.488 -1.726
C -0.530 0.103 0.249
H 1.592 -1.407 1.005
N -2.973 0.430 3.195
C -1.774 0.370 -0.278
C 3.096 -0.529 -1.901
SMILES: O=[N+]([O-])c1ccc(-c2ccccc2)s1

14
C5H4ClNO2S
O -2.125 2.520 1.592
H 1.305 -2.580 -1.049
H -0.106 -2.023 1.028
H 1.312 -1.414 -2.384
C -0.146 -1.031 0.605
C -0.756 1.159 0.386
C 1.460 -1.539 -1.316
H -1.543 -0.010 2.011
O -1.139 3.327 -0.173
N -1.388 2.429 0.623
S 0.298 0.972 -0.947
Cl 3.185 -1.169 -0.999
C -0.913 0.032 1.138
C 0.555 -0.672 -0.517
SMILES: O=[N+]([O-])c1ccc(CCl)s1